Bonds broken and formed (calculated, isolated molecules, 298.15 K, bond dissociation enthalpies in kcal/mol, ±0.4 kcal/mol)

O=C(NCBr)c1cccc(C2CC2)c1 + O -> Oc1cccc(C2CC2)c1 + O=CNCBr; broken C-C in O=C(NCBr)c1cccc(C2CC2)c1 102.9, O-H in O 118.6; formed C-O in Oc1cccc(C2CC2)c1 111.4, C-H in O=CNCBr 94.3; ΔH 221.5 - 205.7 = 15.8 kcal/mol

ClCBr + Cl -> ClCCl + Br; broken C-Br in ClCBr 64.6, Cl-H in Cl 103.0; formed C-Cl in ClCCl 78.8, Br-H in Br 87.2; ΔH 167.6 - 166.0 = 1.6 kcal/mol

OCC(S)Br + CCl -> CSC(Br)CO + Cl; broken S-H in OCC(S)Br 88.3, C-Cl in CCl 83.6; formed S-C in CSC(Br)CO 75.8, H-Cl in Cl 103.0; ΔH 171.9 - 178.8 = -6.9 kcal/mol